Isomers, computed (isolated molecules, 298.15 K):

**C13H12N4O5 (±4 kJ/mol)**

isomer: relative enthalpy (kJ/mol)
- N#Cc1cc(C[C@@H]2CCN[C@H](C(=O)Oc3conn3)O2)co1: 121.4
- COC(=O)c1[nH]c([N+](=O)[O-])cc1CC(=O)c1ccc(N)nc1: 0.0

**C5H7F3N4O2 (±3 kJ/mol)**

- COc1c(N)noc1NNC(F)(F)F: 241.9
- CCOc1nnnn1COC(F)(F)F: 129.9
- N[C@@H](OCc1nc[nH]n1)OC(F)(F)F: 0.0

**C13H25N3O (±1.1 kJ/mol)**

- N[C@@H]1CCCCO[C@@H]1N[C@H]1C[C@H]2CCN[C@@H]2C1: 49.2
- N[C@@H]1CCCCO[C@H]1N[C@@H]1C[C@@H]2CCN[C@H]2C1: 32.7
- N[C@@H]1CCCCO[C@@H]1N[C@H]1C[C@H]2CCN[C@H]2C1: 2.0
- N[C@@H]1CCCCO[C@@H]1N[C@@H]1C[C@H]2CCN[C@H]2C1: 0.0

**C18H25N3O (±1.3 kJ/mol)**

- O/N=C/[C@@H]1CCCCC[C@@H]1/N=C\c1ccc2c(n1)CCCC2: 24.4
- O/N=C/[C@@H]1CCCCC[C@H]1/N=C\c1ccc2c(n1)CCCC2: 21.0
- O/N=C/[C@@H]1CCCCC[C@H]1/N=C/c1ccc2c(n1)CCCC2: 0.2
- O/N=C/[C@@H]1CCCCC[C@@H]1/N=C/c1ccc2c(n1)CCCC2: 0.0

**C4H6ClFO (±1.4 kJ/mol)**

- O=CC[C@@H](Cl)CF: 33.8
- O=CCC[C@@H](F)Cl: 20.6
- CC(=O)C[C@@H](F)Cl: 0.0

**C4H6ClF2NO (±0.8 kJ/mol)**

- O/N=C(/CCCl)C(F)F: 12.1
- O/N=C(\CCCl)C(F)F: 0.0

**C15H13FS (±1.1 kJ/mol)**

- Fc1ccc(/C=C(\c2cccs2)C2CC2)cc1: 2.5
- Fc1ccc(/C=C(/c2cccs2)C2CC2)cc1: 0.0

**C7H7F2N (±0.8 kJ/mol)**

- C#CC/C=C\C=N/C(F)F: 28.6
- C#CC/C=C/C=N\C(F)F: 14.4
- C#CC/C=C\C=N\C(F)F: 11.5
- C#CC/C=C/C=N/C(F)F: 0.0